Calculated geometry of CSC(O)(O)Cc1ccc(N)cc1, C9H13NO2S (gas phase, Å, at the energy minimum):

26
C9H13NO2S
C -0.24 -0.68 4.21
S 0.19 -2.04 3.12
C -0.25 -1.30 1.51
O -0.02 -2.36 0.62
O -1.59 -0.90 1.48
C 0.58 -0.06 1.17
C 0.42 0.35 -0.27
C -0.69 1.08 -0.70
C -0.85 1.43 -2.03
C 0.10 1.04 -2.98
N -0.09 1.34 -4.33
C 1.21 0.31 -2.57
C 1.36 -0.03 -1.23
H -1.24 -0.31 3.97
H -0.24 -1.08 5.22
H 0.48 0.13 4.15
H -0.04 -1.98 -0.27
H -2.12 -1.69 1.63
H 0.28 0.74 1.84
H 1.63 -0.31 1.37
H -1.44 1.38 0.02
H -1.71 1.99 -2.34
H 0.76 1.38 -4.87
H -0.67 2.15 -4.50
H 1.95 -0.00 -3.29
H 2.23 -0.60 -0.92

Rotational constants (GHz): 2.051, 0.323, 0.311